Computed isomers (gas phase, 298.15 K, machine-learned potential, ±1 kJ/mol)

**C10H16O**

isomer	ΔH relative to the lowest isomer listed (kJ/mol)
CC(=O)[C@@H]1CCC[C@H]1C1CC1	0.0
CC(=O)[C@@H]1CCC[C@@H]1C1CC1	4.5

**C10H13NO3S**

isomer	ΔH relative to the lowest isomer listed (kJ/mol)
Cc1ccc(N[C@@H](C(=O)O)[S@](C)=O)cc1	0.0
Cc1ccc(N[C@@H](C(=O)O)[S@@](C)=O)cc1	13.9

**C9H15NO3S2**

isomer	ΔH relative to the lowest isomer listed (kJ/mol)
COC(=O)N1COC[C@@]2(S)SCCC[C@@H]12	0.0
COC(=O)N1COC[C@@]2(S)SCCC[C@H]12	8.2

**C10H11FOS**

isomer	ΔH relative to the lowest isomer listed (kJ/mol)
C[S@@](=O)/C=C/Cc1ccc(F)cc1	0.0
C[S@@](=O)/C=C\Cc1ccc(F)cc1	10.6

**C17H19BO4**

isomer	ΔH relative to the lowest isomer listed (kJ/mol)
Cc1ccc(/C=C\COc2cc(CO)cc(B(O)O)c2)cc1	0.0
Cc1ccc(/C=C/COc2cc(CO)cc(B(O)O)c2)cc1	7.7

**C18H25N3O2S**

isomer	ΔH relative to the lowest isomer listed (kJ/mol)
CC(C)(C)c1cccc(C(=O)N(C(N)=O)[C@@H]2C[C@H]3CSC[C@H]3N2)c1	0.0
CC(C)(C)c1cccc(C(=O)N(C(N)=O)[C@@H]2C[C@@H]3CSC[C@@H]3N2)c1	4.9
CC(C)(C)c1cccc(C(=O)N(C(N)=O)[C@@H]2C[C@H]3CSC[C@@H]3N2)c1	22.5
CC(C)(C)c1cccc(C(=O)N(C(N)=O)[C@@H]2C[C@@H]3CSC[C@H]3N2)c1	27.8